# Computed reaction energies (isolated molecules, 298.15 K, ±0.7 kcal/mol)

reaction: reaction enthalpy (kcal/mol); ΔG (kcal/mol)
NC(=O)c1cocc1C(=O)O → NC(=O)c1ccoc1 + carbon dioxide (O=C=O): -1.8; -13.3
NC(=O)c1cocc1C(=O)O + water (O) → ammonia (N) + O=C(O)c1cocc1C(=O)O: 3.4; 3.8
NC(=O)c1cocc1C1CC1 + methane (C) → Cc1cocc1C1CC1 + formamide (NC=O): 9.2; 6.0
NC(=O)c1cocc1C1CC1 + water (O) → ammonia (N) + O=C(O)c1cocc1C1CC1: 1.0; 0.7
NC(=O)c1cocc1Cl + water (O) → ammonia (N) + O=C(O)c1cocc1Cl: 2.8; 3.1
NC(=O)c1cocc1Cl + chlorine (ClCl) → NC(=O)c1coc(Cl)c1Cl + hydrogen chloride (Cl): -25.6; -25.2